(CaO)18 clusters by shape (±1.7 kJ/mol), calculated

shape                         neighbours per atom  length × width × height (Å)  energy above the lowest of the shapes tried (kJ/mol)
block of 3 × 3 × 4 atoms      4.2                  7.0 × 4.8 × 4.8              0
stack of 3 rings of 12 atoms  3.3                  8.7 × 8.6 × 4.5              767
hollow cage                   3.0                  9.4 × 6.4 × 6.0              642
block of 2 × 3 × 6 atoms      4.0                  11.4 × 4.6 × 2.5             124
stack of 6 rings of 6 atoms   3.7                  11.3 × 4.6 × 4.0             219

Lowest (Å):
Ca (0.24, 0.26, 0.31); O (0.16, 0.17, 2.46); Ca (0.15, 0.14, 4.87); O (0.26, 0.25, 7.01); O (0.16, 2.47, 0.21); Ca (0.08, 2.47, 2.58); O (0.12, 2.46, 4.83); Ca (0.16, 2.46, 7.19); Ca (0.25, 4.68, 0.32); O (0.17, 4.77, 2.47); Ca (0.16, 4.78, 4.88); O (0.27, 4.67, 7.02); O (2.45, 0.17, 0.20); Ca (2.46, 0.08, 2.57); O (2.46, 0.10, 4.81); Ca (2.47, 0.14, 7.18); Ca (2.46, 2.47, 0.18); O (2.46, 2.46, 2.50); Ca (2.47, 2.46, 4.88); O (2.47, 2.45, 7.20); O (2.46, 4.77, 0.21); Ca (2.47, 4.85, 2.58); O (2.47, 4.81, 4.83); Ca (2.48, 4.77, 7.19); Ca (4.67, 0.26, 0.30); O (4.76, 0.16, 2.45); Ca (4.78, 0.14, 4.86); O (4.68, 0.24, 7.00); O (4.76, 2.46, 0.20); Ca (4.85, 2.46, 2.57); O (4.82, 2.45, 4.82); Ca (4.79, 2.45, 7.18); Ca (4.67, 4.67, 0.31); O (4.77, 4.76, 2.46); Ca (4.79, 4.77, 4.87); O (4.69, 4.66, 7.01)

(CsF)9 clusters by shape (machine-learned potential, ±0.017 eV)

{"shape": "stack of 3 rings of 6 atoms", "neighbours per atom": "3.3", "length × width × height (Å)": "5.8 × 5.7 × 5.1", "energy above the lowest of the shapes tried (eV)": "0.26"}
{"shape": "block of 2 × 3 × 3 atoms", "neighbours per atom": "3.7", "length × width × height (Å)": "5.9 × 5.9 × 3.2", "energy above the lowest of the shapes tried (eV)": "0.00"}

Lowest (Å):
Cs 0.003 0.298 0.279
F 0.243 0.215 3.065
Cs 0.029 0.289 5.854
F 0.237 3.084 0.204
Cs 0.234 3.081 3.071
F 0.259 3.076 5.937
Cs 0.015 5.870 0.283
F 0.249 5.947 3.070
Cs 0.029 5.863 5.858
F 2.644 0.356 0.331
Cs 3.165 0.122 3.052
F 2.669 0.351 5.779
Cs 3.159 3.080 0.104
F 3.104 3.079 3.060
Cs 3.181 3.074 6.017
F 2.656 5.805 0.339
Cs 3.171 6.036 3.062
F 2.670 5.798 5.787

(KF)8 clusters by shape (machine-learned potential, ±0.4 kcal/mol)

| shape | neighbours per atom | length × width × height (Å) | energy above the lowest (kcal/mol) |
| --- | --- | --- | --- |
| block of 2 × 2 × 4 atoms | 3.5 | 7.5 × 2.7 × 2.7 | 0.0 |
| stack of 2 rings of 8 atoms | 3.0 | 6.0 × 5.9 × 2.6 | 16.2 |
| hollow cage | 3.0 | 6.6 × 4.4 × 4.4 | 12.3 |

Lowest (Å):
atom,x,y,z
K,0.060,0.051,0.219
F,0.074,0.056,2.704
K,0.008,-0.011,5.232
F,0.146,0.126,7.725
F,0.109,2.500,0.239
K,-0.009,2.635,2.733
F,0.063,2.569,5.261
K,0.071,2.574,7.746
F,2.508,0.134,0.232
K,2.654,0.004,2.725
F,2.588,0.072,5.254
K,2.595,0.071,7.740
K,2.557,2.583,0.206
F,2.570,2.584,2.692
K,2.643,2.651,5.222
F,2.520,2.519,7.716

(LiI)5 clusters by shape (from a machine-learned potential, ±0.4 kcal/mol)

shape,neighbours per atom,length × width × height (Å),energy above the lowest (kcal/mol)
flat ring,2.0,8.2 × 7.9 × 0.0,24.9
flat sheet,2.6,10.1 × 3.6 × 0.0,14.6
irregular,3.0,4.6 × 4.4 × 3.8,0.0

Lowest (Å):
10
Li5I5
Li     -0.922      4.417      3.928
I      -2.684      1.039      6.625
Li     -2.426      0.724      3.936
I      -1.774      2.646      2.121
Li     -1.498      3.432      6.680
I      -2.150      5.732      5.753
Li     -0.177      0.406      5.986
I      -0.293     -1.007      3.746
Li      0.414      1.454      3.059
I       1.013      2.799      5.367

(ZnSe)6 clusters by shape (from a machine-learned potential, ±1.7 kJ/mol)

shape           neighbours per atom  length × width × height (Å)  energy above the lowest (kJ/mol)
six-sided drum  3.0                  5.2 × 4.5 × 2.9              0
flat ring       2.0                  8.9 × 7.7 × 0.1              211

Lowest (Å):
Se -1.427 -2.478 -0.720
Zn 1.013 -1.894 -0.555
Zn -0.999 -1.436 1.375
Se 1.446 -1.857 1.783
Zn -1.008 -0.468 -1.920
Se 1.434 -0.598 -2.503
Se -1.437 0.604 2.514
Se -1.447 1.864 -1.773
Zn -1.017 1.900 0.565
Zn 1.006 0.475 1.931
Zn 0.998 1.443 -1.363
Se 1.423 2.485 0.731

AgF clusters by size (errors not measured)

units	neighbours per atom	mean bond (Å)	binding energy per unit, from single units (kJ/mol)
2	2.0	2.18	89
3	2.0	2.11	139
4	2.0	2.07	155
5	2.0	2.06	158
6	2.0	2.06	159